Bond dissociation enthalpies of CC1CCCC(C)O1, calculated (gas phase, 298.15 K, ±1.9 kJ/mol)

bond  radicals formed         bond dissociation enthalpy (kJ/mol)
C-C   [CH3] + CC1CCC[CH]O1    371.1
C-H   C[C]1CCCC(C)O1 + [H]    397.3
C-H   CC1C[CH]CC(C)O1 + [H]   413.9
C-H   CC1[CH]CCC(C)O1 + [H]   420.9
C-H   [CH2]C1CCCC(C)O1 + [H]  430.0